## Calculated bonds broken and formed (gas phase, 298.15 K, bond dissociation enthalpies in kJ/mol, ±3 kJ/mol)

c1ccc(CC2CCC(c3ccncc3)C2)cc1 + hydrogen bromide (Br) → bromobenzene (Brc1ccccc1) + CC1CCC(c2ccncc2)C1
Broken: C-C in c1ccc(CC2CCC(c3ccncc3)C2)cc1 431.8, Br-H in hydrogen bromide (Br) 364.7
Formed: C-Br in bromobenzene (Brc1ccccc1) 343.3, C-H in CC1CCC(c2ccncc2)C1 424.4
ΔH = 796.5 - 767.7 = 28.8 kJ/mol